**Conformers, computed (isolated molecules, atoms numbered as in the SMILES, hydrogens last, ±0.4 kJ/mol)**

N[C@@H]1CO[C@H]2CCCC[C@@H]2C1

| conformer | shape | relative energy (kJ/mol) |
| --- | --- | --- |
| 1 | H12-N1-C2-C3 -58°; N1 on C2 equatorial; C6 on C5 equatorial; C9 on C10 equatorial; O4 on C5 equatorial; C11 on C10 equatorial | 0.0 |
| 2 | H12-N1-C2-C3 -58° | 26.4 |

N[C@@H]1CO[C@H]2CCN(C(F)(F)F)[C@H]2C1

| conformer | shape | relative energy (kJ/mol) |
| --- | --- | --- |
| 1 | H15-N1-C2-C3 -61°; C7-N8-C9-F10 -179°; N1 on C2 equatorial; C6 on C5 equatorial; N8 on C13 axial | 0.0 |
| 2 | H15-N1-C2-C3 -61°; C7-N8-C9-F10 -64° | 13.0 |
| 3 | H15-N1-C2-C3 168°; C7-N8-C9-F10 -68°; N1 on C2 axial; C6 on C5 axial; N8 on C13 equatorial | 13.9 |
| 4 | H15-N1-C2-C3 -178°; C7-N8-C9-F10 173° | 18.5 |
| 5 | H15-N1-C2-C3 53°; C7-N8-C9-F10 56° | 22.0 |

N[C@@H]1COC[C@@H]1CS[C@@H]1CC[C@@H](Cc2cccc3c2CCSC3)C1

| conformer | shape | relative energy (kJ/mol) |
| --- | --- | --- |
| 1 | H25-N1-C2-C3 -58°; C5-C6-C7-S8 -168°; C6-C7-S8-C9 -71°; C7-S8-C9-C10 -165°; C11-C12-C13-C14 177° | 0.0 |
| 2 | H25-N1-C2-C3 -171°; C5-C6-C7-S8 -175°; C6-C7-S8-C9 178°; C7-S8-C9-C10 -179°; C11-C12-C13-C14 -67° | 24.0 |
| 3 | H25-N1-C2-C3 -71°; C5-C6-C7-S8 170°; C6-C7-S8-C9 89°; C7-S8-C9-C10 -180°; C11-C12-C13-C14 -179° | 24.9 |
| 4 | H25-N1-C2-C3 43°; C5-C6-C7-S8 61°; C6-C7-S8-C9 73°; C7-S8-C9-C10 -173°; C11-C12-C13-C14 -65° | 25.2 |
| 5 | H25-N1-C2-C3 -171°; C5-C6-C7-S8 -176°; C6-C7-S8-C9 175°; C7-S8-C9-C10 59°; C11-C12-C13-C14 -178° | 26.4 |

N[C@@H]1COC[C@@H]1CS[C@@H]1CC[C@H](Cc2cccc3c2CCSC3)C1

| conformer | shape | relative energy (kJ/mol) |
| --- | --- | --- |
| 1 | H25-N1-C2-C3 -170°; C5-C6-C7-S8 -171°; C6-C7-S8-C9 -55°; C7-S8-C9-C10 -62°; C11-C12-C13-C14 -180° | 0.0 |
| 2 | H25-N1-C2-C3 -171°; C5-C6-C7-S8 -175°; C6-C7-S8-C9 -178°; C7-S8-C9-C10 -176°; C11-C12-C13-C14 180° | 0.9 |
| 3 | H25-N1-C2-C3 37°; C5-C6-C7-S8 148°; C6-C7-S8-C9 59°; C7-S8-C9-C10 175°; C11-C12-C13-C14 180° | 2.9 |
| 4 | H25-N1-C2-C3 -55°; C5-C6-C7-S8 -175°; C6-C7-S8-C9 -180°; C7-S8-C9-C10 -176°; C11-C12-C13-C14 70° | 7.0 |
| 5 | H25-N1-C2-C3 -74°; C5-C6-C7-S8 73°; C6-C7-S8-C9 -84°; C7-S8-C9-C10 -67°; C11-C12-C13-C14 61° | 9.0 |

N[C@@H]1COC[C@@H]1CS[C@H]1CC[C@@H](Cc2cccc3c2CCSC3)C1

| conformer | shape | relative energy (kJ/mol) |
| --- | --- | --- |
| 1 | H25-N1-C2-C3 -74°; C5-C6-C7-S8 52°; C6-C7-S8-C9 75°; C7-S8-C9-C10 168°; C11-C12-C13-C14 -177° | 0.0 |
| 2 | H25-N1-C2-C3 -174°; C5-C6-C7-S8 -176°; C6-C7-S8-C9 -170°; C7-S8-C9-C10 -51°; C11-C12-C13-C14 73° | 7.0 |
| 3 | H25-N1-C2-C3 -175°; C5-C6-C7-S8 169°; C6-C7-S8-C9 -103°; C7-S8-C9-C10 59°; C11-C12-C13-C14 59° | 8.0 |
| 4 | H25-N1-C2-C3 52°; C5-C6-C7-S8 66°; C6-C7-S8-C9 -177°; C7-S8-C9-C10 70°; C11-C12-C13-C14 179° | 8.9 |
| 5 | H25-N1-C2-C3 -56°; C5-C6-C7-S8 75°; C6-C7-S8-C9 77°; C7-S8-C9-C10 71°; C11-C12-C13-C14 178° | 10.3 |

N[C@@H]1COC[C@@H]1S(=O)(=O)Nc1nnno1

| conformer | shape | relative energy (kJ/mol) |
| --- | --- | --- |
| 1 | H16-N1-C2-C3 37°; C5-C6-S7-O8 64°; C6-S7-N10-C11 -75°; S7-N10-C11-N12 142°; hydrogen bond N10-H···N1 2.05 Å | 0.0 |
| 2 | H16-N1-C2-C3 -57°; C5-C6-S7-O8 180°; C6-S7-N10-C11 83°; S7-N10-C11-N12 -142°; hydrogen bond N10-H···N1 2.00 Å | 1.4 |
| 3 | H16-N1-C2-C3 39°; C5-C6-S7-O8 62°; C6-S7-N10-C11 -64°; S7-N10-C11-N12 -5°; hydrogen bond N10-H···N1 2.25 Å | 1.5 |
| 4 | H16-N1-C2-C3 -69°; C5-C6-S7-O8 82°; C6-S7-N10-C11 -66°; S7-N10-C11-N12 137°; hydrogen bond N10-H···N1 2.06 Å | 2.6 |
| 5 | H16-N1-C2-C3 20°; C5-C6-S7-O8 52°; C6-S7-N10-C11 164°; S7-N10-C11-N12 159°; hydrogen bond N10-H···N1 1.90 Å | 13.5 |